# Computed conformers (gas phase, atoms numbered as in the SMILES, hydrogens last, ±0.1 kcal/mol)

## C#CC[C@H]1CC[C@H](C(=O)O)C1

conformer: shape | ΔE (kcal/mol)
1: C2-C3-C4-C5 -59°; C6-C7-C8-O9 -104°; C7-C8-O10-H21 -177° | 0.00
2: C2-C3-C4-C5 -59°; C6-C7-C8-O9 -27°; C7-C8-O10-H21 177° | 0.12
3: C2-C3-C4-C5 62°; C6-C7-C8-O9 -102°; C7-C8-O10-H21 -177° | 0.21
4: C2-C3-C4-C5 -180°; C6-C7-C8-O9 -20°; C7-C8-O10-H21 177° | 0.31
5: C2-C3-C4-C5 -179°; C6-C7-C8-O9 -103°; C7-C8-O10-H21 -177° | 0.54

## CC(C)[C@H](CO)CCC(=O)O

1: C1-C2-C4-C5 -177°; C2-C4-C5-O6 -173°; C4-C5-O6-H22 -30°; C2-C4-C7-C8 -102°; C4-C7-C8-C9 -66°; hydrogen bond O6-H···O10 1.98 Å | 0.00
2: C1-C2-C4-C5 -71°; C2-C4-C5-O6 168°; C4-C5-O6-H22 -31°; C2-C4-C7-C8 -171°; C4-C7-C8-C9 57°; hydrogen bond O6-H···O10 2.05 Å | 0.40
3: C1-C2-C4-C5 -176°; C2-C4-C5-O6 -68°; C4-C5-O6-H22 63°; C2-C4-C7-C8 170°; C4-C7-C8-C9 62° | 1.12
4: C1-C2-C4-C5 62°; C2-C4-C5-O6 154°; C4-C5-O6-H22 -180°; C2-C4-C7-C8 -174°; C4-C7-C8-C9 64°; hydrogen bond O11-H···O6 1.81 Å | 1.60
5: C1-C2-C4-C5 -60°; C2-C4-C5-O6 -174°; C4-C5-O6-H22 -172°; C2-C4-C7-C8 63°; C4-C7-C8-C9 -178° | 1.66